**Computed heats of reaction (gas phase, 298.15 K, ±0.03 eV)**

{"reaction": "CC(=O)C(Cl)OC(=O)O + Cl -> CC(=O)COC(=O)O + ClCl", "delta_h_ev": 1.164, "gibbs_energy_of_reaction_ev": 1.149, "log10_k": -19.4}